Electron affinities of radicals, calculated (isolated molecules, 298.15 K, ±3 kJ/mol)

radical: anion | electron affinity (kJ/mol)
CN(C)[C](NC(=O)c1ccccc1)S(C)(=O)=O: CN(C)[C-](NC(=O)c1ccccc1)S(C)(=O)=O | 161.8
[CH2]C(=O)c1cc(C)n[nH]1: [CH2-]C(=O)c1cc(C)n[nH]1 | 225.6
[CH2]S(=O)(=O)C(NC(=O)c1ccccc1)N(C)C: [CH2-]S(=O)(=O)C(NC(=O)c1ccccc1)N(C)C | 254.6
CN(C)C([N]C(=O)c1ccccc1)S(C)(=O)=O: CN(C)C([N-]C(=O)c1ccccc1)S(C)(=O)=O | 358.8